Calculated heats of reaction (isolated molecules, 298.15 K, from a machine-learned potential, ±0.6 kcal/mol):

reaction: heat of reaction (kcal/mol) | ΔG (kcal/mol) | log10 K
Nc1cccc(N)c1 + nitric acid, O[N+](=O)[O-] ⇌ Nc1ccc([N+](=O)[O-])c(N)c1 + water, O: -34.7 | -33.5 | 24.6
Nc1cccc(N)c1 + nitric acid, O[N+](=O)[O-] ⇌ Nc1cc(N)cc([N+](=O)[O-])c1 + water, O: -31.7 | -30.3 | 22.2
CCc1coc(C#N)n1 + chlorine, ClCl ⇌ CC(Cl)c1coc(C#N)n1 + hydrogen chloride, Cl: -28.9 | -28.0 | 20.5
CCc1coc(C#N)n1 + water, O ⇌ CCc1coc(C(N)=O)n1: -24.3 | -13.1 | 9.6
C=CCCO[N+](=O)[O-] + hydrogen bromide, Br ⇌ CC(Br)CCO[N+](=O)[O-]: -20.1 | -8.8 | 6.5
C=CCCO[N+](=O)[O-] + water, O ⇌ CC(O)CCO[N+](=O)[O-]: -13.0 | -1.6 | 1.1
CC(S)CC(C)(C)C + chlorine, ClCl ⇌ CC(S)CC(C)(C)CCl + hydrogen chloride, Cl: -29.4 | -28.4 | 20.8
CC(S)CC(C)(C)C + methane, C ⇌ ethane, CC + CC(C)CC(C)S: 2.5 | 1.1 | -0.8